**Calculated enthalpies of homolysis of C#CCC(O)Cc1ccc([N+](=O)[O-])cc1 (gas phase, 298.15 K, machine-learned potential, ±3 kJ/mol)**

{"bond": "C-N", "radicals_formed": "C#CCC(O)Cc1cc[c]cc1 + O=[N+][O-]", "enthalpy_of_homolysis_kj_per_mol": 309}
{"bond": "C-C", "radicals_formed": "C#CC[CH]O + [CH2]c1ccc([N+](=O)[O-])cc1", "enthalpy_of_homolysis_kj_per_mol": 316}
{"bond": "C-C", "radicals_formed": "C#C[CH2] + O=[N+]([O-])c1ccc(C[CH]O)cc1", "enthalpy_of_homolysis_kj_per_mol": 324}
{"bond": "C-H", "radicals_formed": "C#CCC(O)[CH]c1ccc([N+](=O)[O-])cc1 + [H]", "enthalpy_of_homolysis_kj_per_mol": 373}
{"bond": "C-H", "radicals_formed": "C#C[CH]C(O)Cc1ccc([N+](=O)[O-])cc1 + [H]", "enthalpy_of_homolysis_kj_per_mol": 380}
{"bond": "C-H", "radicals_formed": "C#CC[C](O)Cc1ccc([N+](=O)[O-])cc1 + [H]", "enthalpy_of_homolysis_kj_per_mol": 396}
{"bond": "C-O", "radicals_formed": "C#CC[CH]Cc1ccc([N+](=O)[O-])cc1 + [OH]", "enthalpy_of_homolysis_kj_per_mol": 408}
{"bond": "C-C", "radicals_formed": "C#CCC([CH2])O + O=[N+]([O-])c1cc[c]cc1", "enthalpy_of_homolysis_kj_per_mol": 441}
{"bond": "O-H", "radicals_formed": "C#CCC([O])Cc1ccc([N+](=O)[O-])cc1 + [H]", "enthalpy_of_homolysis_kj_per_mol": 449}
{"bond": "C-H", "radicals_formed": "C#CCC(O)Cc1[c]cc([N+](=O)[O-])cc1 + [H]", "enthalpy_of_homolysis_kj_per_mol": 474}
{"bond": "C-H", "radicals_formed": "C#CCC(O)Cc1c[c]c([N+](=O)[O-])cc1 + [H]", "enthalpy_of_homolysis_kj_per_mol": 483}
{"bond": "C-C", "radicals_formed": "[C]#C + [CH2]C(O)Cc1ccc([N+](=O)[O-])cc1", "enthalpy_of_homolysis_kj_per_mol": 532}
{"bond": "C-H", "radicals_formed": "[C]#CCC(O)Cc1ccc([N+](=O)[O-])cc1 + [H]", "enthalpy_of_homolysis_kj_per_mol": 557}